## Enthalpies of isomers (calculated, gas phase, 298.15 K)

### C13H20O3 (±0.3 kcal/mol)

isomer	enthalpy above the lowest of these (kcal/mol)
O=C[C@H]1CCCC[C@@H]1C(=O)OC1CCCC1	0.0
O=C[C@H]1CCCC[C@H]1C(=O)OC1CCCC1	0.0

### C16H27FN2O4 (±0.3 kcal/mol)

isomer	enthalpy above the lowest of these (kcal/mol)
CCO[C@H]1C[C@H](/C=N\O)CC[C@@H]1C(=O)N[C@@H]1COC[C@@](C)(F)C1	0.0
CCO[C@H]1C[C@H](/C=N/O)CC[C@@H]1C(=O)N[C@@H]1COC[C@](C)(F)C1	0.6
CCO[C@H]1C[C@H](/C=N\O)CC[C@H]1C(=O)N[C@@H]1COC[C@@](C)(F)C1	0.7
CCO[C@H]1C[C@H](/C=N/O)CC[C@H]1C(=O)N[C@@H]1COC[C@](C)(F)C1	1.5

### C3H5FN2O2S (±0.4 kcal/mol)

isomer	enthalpy above the lowest of these (kcal/mol)
N#CCS(=O)(=O)NCF	0.0
N#CCNS(=O)(=O)CF	9.9
O=C(O)CNC(=S)NF	14.4
COC(=O)NC(=S)NF	22.3
O=[N+]([O-])[C@]1(F)CCNS1	60.0

### C9H10N2O2 (±0.6 kcal/mol)

isomer	enthalpy above the lowest of these (kcal/mol)
CNc1cc(C=O)ccc1C(N)=O	0.0
CC(=O)[C@]1(CO)C[C@H](C#N)[C@H]1C#N	41.6
CNc1ccc2oncc2c1OC	57.2
O=[N+]([O-])[C@H]1CCNc2ccccc21	66.0

### C19H28N2O2S (±1 kcal/mol)

isomer	enthalpy above the lowest of these (kcal/mol)
NS(=O)(=O)[C@H]1CCc2cnccc2[C@H](CC[C@H]2CCC[C@H]3C[C@@H]23)C1	0.0
OCC/C(=C/[C@H]1CCC[C@H]2CSC[C@@H](CCO)[C@@H]21)c1ncccn1	2.5

### C5H9NO4 (±0.5 kcal/mol)

isomer	enthalpy above the lowest of these (kcal/mol)
C[C@H](N)C(=O)OCC(=O)O	0.0
COC(=O)C(N)C(=O)OC	13.4

### C9H16O3 (±0.2 kcal/mol)

isomer	enthalpy above the lowest of these (kcal/mol)
CC(=O)OC/C(O)=C/C(C)(C)C	0.0
CC(=O)OC/C(O)=C\C(C)(C)C	4.3

### C7H13NOS (±0.2 kcal/mol)

isomer	enthalpy above the lowest of these (kcal/mol)
C=C[C@H](S)OC/C=C/CN	0.0
C=C[C@H](S)OC/C=C\CN	0.7